Conformers of OB(O)[C@H]1NSC[C@H]1N(Cn1cnnc1Br)C(F)F, calculated (isolated molecules, atoms numbered as in the SMILES, hydrogens last, ±0.4 kJ/mol)

conformer: shape | relative energy (kJ/mol)
1: H20-O1-B2-O3 -179°; O1-B2-O3-H21 -1°; O1-B2-C4-N5 -34°; C7-C8-N9-C10 -50°; C8-N9-C10-N11 -46° | 0.00
2: H20-O1-B2-O3 -179°; O1-B2-O3-H21 -171°; O1-B2-C4-N5 9°; C7-C8-N9-C10 45°; C8-N9-C10-N11 167°; hydrogen bond O3-H···N9 2.28 Å | 3.74
3: H20-O1-B2-O3 3°; O1-B2-O3-H21 -9°; O1-B2-C4-N5 -4°; C7-C8-N9-C10 -116°; C8-N9-C10-N11 -88° | 7.64
4: H20-O1-B2-O3 1°; O1-B2-O3-H21 -6°; O1-B2-C4-N5 -38°; C7-C8-N9-C10 63°; C8-N9-C10-N11 -92° | 32.96
5: H20-O1-B2-O3 -2°; O1-B2-O3-H21 7°; O1-B2-C4-N5 62°; C7-C8-N9-C10 170°; C8-N9-C10-N11 -99° | 35.53